# Isomers, calculated (gas phase, 298.15 K)

## C9H13NO5S2 (±0.7 kcal/mol)

{"isomer": "CS(=O)(=O)CNS(=O)(=O)c1cccc(CO)c1", "relative_enthalpy_kcal_per_mol": 0.0}
{"isomer": "COc1cccc(S(=O)(=O)NCS(C)(=O)=O)c1", "relative_enthalpy_kcal_per_mol": 5.6}

## C17H28OS2 (±0.3 kcal/mol)

{"isomer": "CS[C@H]1CC[C@H]2CCC[C@H](S[C@]34CC[C@H]3COC4)[C@@H]2C1", "relative_enthalpy_kcal_per_mol": 0.0}
{"isomer": "CS[C@H]1CC[C@H]2CCC[C@@H](S[C@]34CC[C@H]3COC4)[C@@H]2C1", "relative_enthalpy_kcal_per_mol": 1.2}
{"isomer": "CS[C@H]1CC[C@H]2CCC[C@H](S[C@@]34CC[C@@H]3COC4)[C@@H]2C1", "relative_enthalpy_kcal_per_mol": 5.4}
{"isomer": "CS[C@H]1CC[C@H]2CCC[C@@H](S[C@@]34CC[C@H]3COC4)[C@H]2C1", "relative_enthalpy_kcal_per_mol": 34.5}

## C8H16O (±0.4 kcal/mol)

{"isomer": "CCC[C@H](C)CC(C)=O", "relative_enthalpy_kcal_per_mol": 0.0}
{"isomer": "C[C@H](CCO)CC1CC1", "relative_enthalpy_kcal_per_mol": 27.2}

## C5H10BrN (±0.3 kcal/mol)

{"isomer": "Br[C@H]1CCCCN1", "relative_enthalpy_kcal_per_mol": 0.0}
{"isomer": "CCC/C(Br)=N/C", "relative_enthalpy_kcal_per_mol": 11.6}
{"isomer": "C=C(C)C[C@H](N)Br", "relative_enthalpy_kcal_per_mol": 12.8}
{"isomer": "CC(C)C/N=C\\Br", "relative_enthalpy_kcal_per_mol": 14.9}
{"isomer": "CN(C)/C=C/CBr", "relative_enthalpy_kcal_per_mol": 26.0}
{"isomer": "CN(C)[C@H]1C[C@@H]1Br", "relative_enthalpy_kcal_per_mol": 38.6}